Calculated reaction enthalpies from bond strengths (gas phase, 298.15 K, bond dissociation enthalpies in kcal/mol, ±0.5 kcal/mol):

CCNC(=O)C[N+](=O)[O-] + Cl → O=C(C[N+](=O)[O-])NCCl + C; broken C-C in CCNC(=O)C[N+](=O)[O-] 84.3, Cl-H in Cl 103.0; formed C-Cl in O=C(C[N+](=O)[O-])NCCl 77.4, C-H in C 104.7; ΔH 187.3 - 182.1 = 5.2 kcal/mol

CN(C)CC(=O)NCO + F → CN(C)CC(=O)NCF + O; broken C-O in CN(C)CC(=O)NCO 92.4, F-H in F 136.3; formed C-F in CN(C)CC(=O)NCF 109.2, O-H in O 118.6; ΔH 228.7 - 227.8 = 0.9 kcal/mol

CN(C)CC(=O)NCS + ClCl → CN(C)C(Cl)C(=O)NCS + Cl; broken C-H in CN(C)CC(=O)NCS 90.2, Cl-Cl in ClCl 57.8; formed C-Cl in CN(C)C(Cl)C(=O)NCS 75.5, H-Cl in Cl 103.0; ΔH 148.0 - 178.5 = -30.5 kcal/mol

CN(C)CNC(=O)CF + [H][H] → CN(C)CNC=O + CF; broken C-C in CN(C)CNC(=O)CF 88.7, H-H in [H][H] 104.1; formed C-H in CN(C)CNC=O 93.1, C-H in CF 101.0; ΔH 192.8 - 194.1 = -1.3 kcal/mol

CNC(=O)CB(O)O + CCl → CNC(C)=O + OB(O)CCl; broken C-C in CNC(=O)CB(O)O 90.1, C-Cl in CCl 83.6; formed C-C in CNC(C)=O 88.2, C-Cl in OB(O)CCl 81.1; ΔH 173.7 - 169.3 = 4.4 kcal/mol

CNC(=O)CC#N + O → N#CCC(=O)NCO + [H][H]; broken C-H in CNC(=O)CC#N 94.2, O-H in O 118.6; formed C-O in N#CCC(=O)NCO 92.5, H-H in [H][H] 104.1; ΔH 212.8 - 196.6 = 16.2 kcal/mol